Calculated geometry (gas phase, Å, at the energy minimum):

FC(F)(F)[C@@H]1COCC[C@H](SCc2nnc[nH]2)OC1, C10H14F3N3O2S

33
C10H14F3N3O2S
F -3.460 1.033 -0.932
C -2.669 1.259 0.122
F -3.340 2.052 0.961
F -1.617 1.968 -0.328
C -2.247 -0.028 0.790
C -1.444 0.262 2.061
O -0.986 -0.942 2.635
C 0.404 -1.224 2.518
C 0.708 -2.201 1.389
C 0.838 -1.556 0.006
S 2.494 -0.865 -0.130
C 2.529 -0.392 -1.882
C 2.183 1.026 -2.152
N 2.912 1.849 -2.864
N 2.244 3.060 -2.900
C 1.149 2.910 -2.203
N 1.058 1.645 -1.714
O -0.110 -0.513 -0.208
C -1.472 -0.933 -0.161
H -3.176 -0.534 1.060
H -2.085 0.757 2.789
H -0.608 0.923 1.829
H 0.971 -0.298 2.399
H 0.693 -1.681 3.463
H 1.640 -2.726 1.601
H -0.078 -2.958 1.382
H 0.718 -2.310 -0.779
H 1.870 -1.075 -2.421
H 3.544 -0.554 -2.236
H 0.410 3.670 -2.026
H 0.362 1.233 -1.113
H -1.541 -1.954 0.208
H -1.894 -0.903 -1.166

Rotational constants (GHz): 0.430, 0.287, 0.193

C=Cc1cc2ccc(C(C)C)cc2o1, C13H14O

28
C13H14O
C 0.167 4.078 3.303
C 1.128 3.157 3.163
C 1.062 2.042 2.249
C 1.947 1.039 2.001
C 1.349 0.211 0.991
C 1.705 -0.949 0.295
C 0.820 -1.455 -0.641
C -0.420 -0.842 -0.910
C -1.354 -1.432 -1.943
C -1.795 -2.843 -1.558
C -0.725 -1.423 -3.335
C -0.781 0.311 -0.222
C 0.117 0.805 0.710
O -0.064 1.920 1.472
H -0.738 4.033 2.717
H 0.279 4.887 4.008
H 2.032 3.210 3.755
H 2.902 0.916 2.482
H 2.650 -1.440 0.481
H 1.089 -2.351 -1.184
H -2.243 -0.796 -1.970
H -2.510 -3.231 -2.283
H -2.259 -2.855 -0.573
H -0.941 -3.521 -1.536
H 0.155 -2.067 -3.365
H -0.415 -0.419 -3.620
H -1.433 -1.791 -4.077
H -1.725 0.806 -0.407

Rotational constants (GHz): 1.989, 0.340, 0.309

O=C1CC[C@@H](C2CC2)C[C@H]1CO, C10H16O2

28
C10H16O2
O 2.424 -0.173 -2.313
C 1.791 -0.264 -1.279
C 2.154 0.523 -0.045
C 0.940 1.284 0.493
C -0.251 0.357 0.717
C -1.439 1.106 1.261
C -2.452 0.374 2.092
C -1.529 1.376 2.734
C -0.601 -0.365 -0.581
C 0.577 -1.164 -1.152
C 0.227 -1.821 -2.477
O 1.255 -2.661 -2.958
H 2.492 -0.191 0.712
H 2.983 1.185 -0.286
H 0.652 2.061 -0.222
H 1.201 1.791 1.423
H 0.037 -0.397 1.462
H -1.823 1.880 0.607
H -2.265 -0.672 2.287
H -3.493 0.638 1.988
H -0.732 0.994 3.356
H -1.950 2.314 3.062
H -0.921 0.378 -1.320
H -1.448 -1.035 -0.420
H 0.846 -1.946 -0.433
H -0.017 -1.044 -3.208
H -0.655 -2.447 -2.347
H 1.995 -2.078 -3.152

Rotational constants (GHz): 1.898, 0.516, 0.427

O[C@@H](/C=C\c1ccco1)C1CC1, C10H12O2

24
C10H12O2
O -0.684 2.208 -1.866
C -0.607 1.134 -0.928
C -0.194 1.756 0.369
C 0.687 1.300 1.270
C 1.506 0.110 1.251
C 2.445 -0.317 2.145
C 2.958 -1.552 1.648
C 2.296 -1.790 0.490
O 1.407 -0.793 0.230
C -1.940 0.445 -0.805
C -2.307 -0.584 -1.842
C -1.985 -1.005 -0.434
H -1.146 1.875 -2.639
H 0.134 0.403 -1.256
H -0.701 2.689 0.586
H 0.839 1.892 2.164
H 2.730 0.199 3.045
H 3.713 -2.178 2.089
H 2.333 -2.583 -0.233
H -2.740 1.075 -0.437
H -1.573 -0.807 -2.604
H -3.334 -0.636 -2.169
H -1.040 -1.498 -0.264
H -2.798 -1.341 0.192

Rotational constants (GHz): 1.691, 0.586, 0.498

N#Cc1ccc([C@@H](O)/C=C\CC(=O)O)cc1, C12H11NO3

27
C12H11NO3
N 5.893 -2.188 1.417
C 4.809 -1.817 1.249
C 3.466 -1.359 1.035
C 2.564 -1.321 2.097
C 1.262 -0.884 1.886
C 0.855 -0.483 0.617
C -0.552 -0.004 0.356
O -1.295 -0.084 1.557
C -0.554 1.409 -0.162
C -1.330 1.869 -1.145
C -2.325 1.057 -1.926
C -3.600 0.802 -1.155
O -3.669 0.557 0.024
O -4.682 0.837 -1.946
C 1.766 -0.520 -0.440
C 3.064 -0.956 -0.241
H 2.883 -1.634 3.080
H 0.554 -0.854 2.699
H -0.992 -0.670 -0.395
H -2.194 0.179 1.322
H 0.092 2.102 0.364
H -1.287 2.923 -1.387
H -1.929 0.068 -2.168
H -2.578 1.537 -2.867
H -5.441 0.623 -1.388
H 1.454 -0.201 -1.427
H 3.768 -0.988 -1.059

Rotational constants (GHz): 1.850, 0.200, 0.188

C=CC/C=C/C=N/CN, C7H12N2

21
C7H12N2
C 0.745 3.650 1.176
C 1.340 2.748 0.399
C 0.891 2.405 -0.986
C 0.439 0.984 -1.158
C 0.253 0.100 -0.171
C -0.192 -1.260 -0.437
N -0.349 -2.112 0.497
C -0.806 -3.438 0.101
N -1.997 -3.860 0.802
H -0.124 4.197 0.835
H 1.110 3.867 2.170
H 2.204 2.210 0.773
H 0.081 3.075 -1.287
H 1.708 2.588 -1.690
H 0.246 0.667 -2.179
H 0.424 0.362 0.865
H -0.385 -1.517 -1.487
H -1.001 -3.488 -0.976
H -0.008 -4.142 0.335
H -2.750 -3.210 0.617
H -1.830 -3.827 1.799

Rotational constants (GHz): 4.714, 0.506, 0.475